# Electron affinities of radicals (computed, gas phase, 298.15 K, ±0.02 eV)

{"radical": "N#C[CH]CO[SiH2]C1CCC1", "anion": "N#C[CH-]CO[SiH2]C1CCC1", "electron_affinity_ev": 2.058}